# Computed electron affinities of radicals (isolated molecules, 298.15 K, machine-learned potential, ±0.5 kcal/mol)

radical,anion,electron affinity (kcal/mol)
CC(C)(C[NH])CC1CC1,CC(C)(C[NH-])CC1CC1,22.0
CC(C)(C[NH])CCl,CC(C)(C[NH-])CCl,25.7
CC(C)(C[NH])CCN,CC(C)(C[NH-])CCN,26.3
CC(C)(CN)CC[NH],CC(C)(CN)CC[NH-],27.0
CC(C)(C[NH])CC#N,CC(C)(C[NH-])CC#N,30.6
CC(C)([CH]C#N)CN,CC(C)([CH-]C#N)CN,37.7
CC(C)([CH]C(=O)O)CN,CC(C)([CH-]C(=O)O)CN,45.2
CC(C)([CH]C=O)CN,CC(C)([CH-]C=O)CN,46.4
CC(C)(CN)CC[O],CC(C)(CN)CC[O-],51.7
CC(C)(CN)C([NH])=O,CC(C)(CN)C([NH-])=O,70.5
CC(C)(CN)CC([O])=O,CC(C)(CN)CC(=O)[O-],82.1